# Calculated geometry of CO[C@H]1CN(P(C)C)C[C@]1(/C=N/O)C(C)C, C11H23N2O2P (gas phase, Å, at the energy minimum)

39
CO[C@H]1CN(P(C)C)C[C@]1(/C=N/O)C(C)C C11H23N2O2P
C 3.6921 -0.9620 -0.3525
O 2.3183 -1.1780 -0.5981
C 1.4949 -0.4223 0.2576
C 1.5412 1.0796 -0.0054
N 0.3093 1.5508 0.6097
P -0.0930 3.1920 0.4820
C -1.2975 3.3335 1.8538
C -1.2856 3.2778 -0.9191
C -0.6670 0.4595 0.7017
C 0.0033 -0.7626 0.0559
C -0.2617 -0.8389 -1.4237
N -1.1496 -0.1089 -1.9704
O -1.2169 -0.3690 -3.3505
C -0.4318 -2.0681 0.7593
C -1.9474 -2.2407 0.7134
C 0.2474 -3.3230 0.2180
H 3.9861 0.0646 -0.5808
H 4.2419 -1.6403 -0.9983
H 3.9401 -1.1765 0.6918
H 1.7605 -0.6233 1.3052
H 1.5764 1.2333 -1.0927
H 2.4043 1.5729 0.4405
H -0.7852 3.2115 2.8067
H -1.7425 4.3283 1.8266
H -2.0974 2.5954 1.7782
H -1.6813 4.2934 -0.9715
H -0.7634 3.0678 -1.8520
H -2.1160 2.5782 -0.8182
H -0.8871 0.2400 1.7510
H -1.6040 0.6999 0.2008
H 0.3242 -1.5274 -2.0250
H -1.9022 0.2365 -3.6411
H -0.1329 -1.9463 1.8060
H -2.2937 -2.3323 -0.3170
H -2.4712 -1.4014 1.1692
H -2.2366 -3.1465 1.2459
H -0.0461 -4.1832 0.8200
H -0.0610 -3.5240 -0.8089
H 1.3310 -3.2403 0.2319

Rotational constants (GHz): 0.572, 0.344, 0.309